## Conformers (calculated, gas phase, atoms numbered as in the SMILES, hydrogens last, from a machine-learned potential, ±0.1 kcal/mol)

### CO[C@@H]1C[C@@H]2CCS[C@H]21

| conformer | shape | energy above the lowest (kcal/mol) |
| --- | --- | --- |
| 1 | C1-O2-C3-C4 172° | 0.00 |
| 2 | C1-O2-C3-C4 -74° | 1.10 |
| 3 | C1-O2-C3-C4 64° | 2.53 |

### CO[C@@H]1C[C@H]2CCS[C@@H]21

| conformer | shape | energy above the lowest (kcal/mol) |
| --- | --- | --- |
| 1 | C1-O2-C3-C4 173° | 0.00 |
| 2 | C1-O2-C3-C4 -83° | 1.93 |
| 3 | C1-O2-C3-C4 54° | 4.89 |